Effects of one substituent (computed, gas phase, 298.15 K, ±0.02 eV)

Bond dissociation enthalpy

substituent: molecule, product, bond dissociation enthalpy (eV)
- propynyl: CC#CCC(=O)OC(=O)CP(C)C, CC#CCC(=O)O[C]=O + [CH2]P(C)C, 3.745
- cyano: CP(C)CC(=O)OC(=O)CC#N, [CH2]P(C)C + N#CCC(=O)O[C]=O, 3.867
- amino: CP(C)CC(=O)OC(=O)CN, [CH2]P(C)C + NCC(=O)O[C]=O, 3.782
- methylthio: CSCC(=O)OC(=O)CP(C)C, CSCC(=O)O[C]=O + [CH2]P(C)C, 3.826
- H: CC(=O)OC(=O)CP(C)C, CC(=O)O[C]=O + [CH2]P(C)C, 3.762
- silyl: CP(C)CC(=O)OC(=O)C[SiH3], [CH2]P(C)C + O=[C]OC(=O)C[SiH3], 3.767
- cyclobutyl: CP(C)CC(=O)OC(=O)CC1CCC1, [CH2]P(C)C + O=[C]OC(=O)CC1CCC1, 3.744

- methyl: Cc1cccc(C(=O)OCC#N)c1, Cc1cccc([C]=O)c1 + N#CC[O], 4.367
- methoxy: COc1cccc(C(=O)OCC#N)c1, COc1cccc([C]=O)c1 + N#CC[O], 4.366
- tert-butyl: CC(C)(C)c1cccc(C(=O)OCC#N)c1, CC(C)(C)c1cccc([C]=O)c1 + N#CC[O], 4.374
- carboxy: N#CCOC(=O)c1cccc(C(=O)O)c1, N#CC[O] + O=[C]c1cccc(C(=O)O)c1, 4.369
- phenyl: N#CCOC(=O)c1cccc(-c2ccccc2)c1, N#CC[O] + O=[C]c1cccc(-c2ccccc2)c1, 4.371
- chloro: N#CCOC(=O)c1cccc(Cl)c1, N#CC[O] + O=[C]c1cccc(Cl)c1, 4.367
- carbamoyl: N#CCOC(=O)c1cccc(C(N)=O)c1, N#CC[O] + NC(=O)c1cccc([C]=O)c1, 4.372
- acetoxy: CC(=O)Oc1cccc(C(=O)OCC#N)c1, CC(=O)Oc1cccc([C]=O)c1 + N#CC[O], 4.372

Opening of the epoxide with water with O

substituent: molecule, product, reaction enthalpy (eV)
- aminomethyl: C=C(CN)C1CO1, C=C(CN)C(O)CO, -1.111
- 4-methoxyphenyl: C=C(c1ccc(OC)cc1)C1CO1, C=C(c1ccc(OC)cc1)C(O)CO, -0.935
- dimethylamino: C=C(C1CO1)N(C)C, C=C(C(O)CO)N(C)C, -0.932
- nitro: C=C(C1CO1)[N+](=O)[O-], C=C(C(O)CO)[N+](=O)[O-], -0.974
- allyl: C=CCC(=C)C1CO1, C=CCC(=C)C(O)CO, -0.910
- methoxycarbonyl: C=C(C(=O)OC)C1CO1, C=C(C(=O)OC)C(O)CO, -0.957
- silyl: C=C([SiH3])C1CO1, C=C([SiH3])C(O)CO, -0.971
- cyclopropyl: C=C(C1CC1)C1CO1, C=C(C(O)CO)C1CC1, -0.941